## Calculated acidities (isolated molecules, 298.15 K, from a machine-learned potential, ±1.8 kJ/mol)

### N#CCCN=C[SiH3]

ion formed: atom; deprotonation enthalpy (kJ/mol)
- N#C[CH-]CN=C[SiH3]: C; 1529.9

### Oc1nc(Br)co1

- [O-]c1nc(Br)co1: O; 1360.5